Conformers, calculated (isolated molecules, atoms numbered as in the SMILES, hydrogens last, ±0.4 kJ/mol)

COCC(=O)O/N=C/C1CC1

| conformer | shape | relative energy (kJ/mol) |
| --- | --- | --- |
| 1 | C1-O2-C3-C4 -75°; O2-C3-C4-O5 6°; C3-C4-O6-N7 -175°; C4-O6-N7-C8 -169°; N7-C8-C9-C10 -145° | 0.0 |
| 2 | C1-O2-C3-C4 74°; O2-C3-C4-O5 -2°; C3-C4-O6-N7 179°; C4-O6-N7-C8 175°; N7-C8-C9-C10 10° | 2.3 |
| 3 | C1-O2-C3-C4 -75°; O2-C3-C4-O5 5°; C3-C4-O6-N7 -176°; C4-O6-N7-C8 -170°; N7-C8-C9-C10 65° | 2.4 |
| 4 | C1-O2-C3-C4 71°; O2-C3-C4-O5 -157°; C3-C4-O6-N7 -178°; C4-O6-N7-C8 -168°; N7-C8-C9-C10 147° | 2.5 |
| 5 | C1-O2-C3-C4 71°; O2-C3-C4-O5 -159°; C3-C4-O6-N7 -179°; C4-O6-N7-C8 -172°; N7-C8-C9-C10 58° | 5.1 |

COCC(=O)O/N=C/CC#N

| conformer | shape | relative energy (kJ/mol) |
| --- | --- | --- |
| 1 | C1-O2-C3-C4 75°; O2-C3-C4-O5 -4°; C3-C4-O6-N7 177°; C4-O6-N7-C8 177°; N7-C8-C9-C10 -125° | 0.0 |
| 2 | C1-O2-C3-C4 74°; O2-C3-C4-O5 2°; C3-C4-O6-N7 -178°; C4-O6-N7-C8 -177°; N7-C8-C9-C10 -126° | 0.1 |
| 3 | C1-O2-C3-C4 77°; O2-C3-C4-O5 -2°; C3-C4-O6-N7 -1°; C4-O6-N7-C8 180°; N7-C8-C9-C10 125° | 1.4 |
| 4 | C1-O2-C3-C4 -76°; O2-C3-C4-O5 3°; C3-C4-O6-N7 -1°; C4-O6-N7-C8 177°; N7-C8-C9-C10 124° | 1.8 |
| 5 | C1-O2-C3-C4 -72°; O2-C3-C4-O5 158°; C3-C4-O6-N7 179°; C4-O6-N7-C8 174°; N7-C8-C9-C10 -126° | 2.7 |

COCC(=O)O/N=C\CC#N

| conformer | shape | relative energy (kJ/mol) |
| --- | --- | --- |
| 1 | C1-O2-C3-C4 76°; O2-C3-C4-O5 -2°; C3-C4-O6-N7 0°; C4-O6-N7-C8 -180°; N7-C8-C9-C10 -180° | 0.0 |
| 2 | C1-O2-C3-C4 -75°; O2-C3-C4-O5 164°; C3-C4-O6-N7 -179°; C4-O6-N7-C8 -179°; N7-C8-C9-C10 74° | 4.2 |
| 3 | C1-O2-C3-C4 -75°; O2-C3-C4-O5 3°; C3-C4-O6-N7 -176°; C4-O6-N7-C8 -177°; N7-C8-C9-C10 -107° | 7.9 |

COCC(=O)O/N=C/Cc1ccccc1

| conformer | shape | relative energy (kJ/mol) |
| --- | --- | --- |
| 1 | C1-O2-C3-C4 -75°; O2-C3-C4-O5 2°; C3-C4-O6-N7 1°; C4-O6-N7-C8 180°; N7-C8-C9-C10 117° | 0.0 |
| 2 | C1-O2-C3-C4 76°; O2-C3-C4-O5 -2°; C3-C4-O6-N7 0°; C4-O6-N7-C8 -178°; N7-C8-C9-C10 118° | 0.1 |
| 3 | C1-O2-C3-C4 75°; O2-C3-C4-O5 -3°; C3-C4-O6-N7 180°; C4-O6-N7-C8 -180°; N7-C8-C9-C10 -115° | 0.7 |
| 4 | C1-O2-C3-C4 -74°; O2-C3-C4-O5 3°; C3-C4-O6-N7 -178°; C4-O6-N7-C8 -177°; N7-C8-C9-C10 -118° | 0.8 |

COCC(=O)O/N=C/NC(C)=O

| conformer | shape | relative energy (kJ/mol) |
| --- | --- | --- |
| 1 | C1-O2-C3-C4 -74°; O2-C3-C4-O5 -1°; C3-C4-O6-N7 179°; C4-O6-N7-C8 178°; N7-C8-N9-C10 179° | 0.0 |
| 2 | C1-O2-C3-C4 -74°; O2-C3-C4-O5 2°; C3-C4-O6-N7 -179°; C4-O6-N7-C8 -177°; N7-C8-N9-C10 179° | 0.3 |
| 3 | C1-O2-C3-C4 76°; O2-C3-C4-O5 -3°; C3-C4-O6-N7 0°; C4-O6-N7-C8 -177°; N7-C8-N9-C10 -179° | 2.4 |
| 4 | C1-O2-C3-C4 -75°; O2-C3-C4-O5 2°; C3-C4-O6-N7 1°; C4-O6-N7-C8 178°; N7-C8-N9-C10 180° | 2.8 |
| 5 | C1-O2-C3-C4 -73°; O2-C3-C4-O5 162°; C3-C4-O6-N7 -180°; C4-O6-N7-C8 173°; N7-C8-N9-C10 180° | 2.8 |

COCC(=O)O/N=C/O

| conformer | shape | relative energy (kJ/mol) |
| --- | --- | --- |
| 1 | C1-O2-C3-C4 74°; O2-C3-C4-O5 -2°; C3-C4-O6-N7 179°; C4-O6-N7-C8 178°; N7-C8-O9-H16 0° | 0.0 |
| 2 | C1-O2-C3-C4 -75°; O2-C3-C4-O5 2°; C3-C4-O6-N7 0°; C4-O6-N7-C8 178°; N7-C8-O9-H16 0° | 1.9 |
| 3 | C1-O2-C3-C4 -73°; O2-C3-C4-O5 161°; C3-C4-O6-N7 -180°; C4-O6-N7-C8 173°; N7-C8-O9-H16 0° | 2.3 |
| 4 | C1-O2-C3-C4 180°; O2-C3-C4-O5 174°; C3-C4-O6-N7 -180°; C4-O6-N7-C8 178°; N7-C8-O9-H16 0° | 5.8 |
| 5 | C1-O2-C3-C4 -180°; O2-C3-C4-O5 0°; C3-C4-O6-N7 -180°; C4-O6-N7-C8 -179°; N7-C8-O9-H16 0° | 7.2 |